## Computed bond strengths (gas phase, 298.15 K, ±0.5 kcal/mol)

### NC(=O)C1CCCCC1Cl

bond: radicals formed, bond dissociation enthalpy (kcal/mol)
N-H: [NH]C(=O)C1CCCCC1Cl + [H], 113.5
C-H: NC(=O)C1CCC[CH]C1Cl + [H], 100.2
C-N: [NH2] + O=[C]C1CCCCC1Cl, 99.9
C-H: NC(=O)C1[CH]CCCC1Cl + [H], 99.9
C-H: NC(=O)C1CC[CH]CC1Cl + [H], 99.4
C-H: NC(=O)C1C[CH]CCC1Cl + [H], 99.3
C-H: NC(=O)C1CCCC[C]1Cl + [H], 96.7
C-H: NC(=O)[C]1CCCCC1Cl + [H], 93.3
C-Cl: NC(=O)C1[CH]CCCC1 + [Cl], 86.8
C-C: N[C]=O + ClC1[CH]CCCC1, 85.7

### COP(=O)(OC)OC[SiH3]

O-P: C[O] + CO[P](=O)OC[SiH3], 112.6
O-P: CO[P](=O)OC + [O]C[SiH3], 105.3
C-H: [CH2]OP(=O)(OC)OC[SiH3] + [H], 99.8
C-H: COP(=O)(OC)O[CH][SiH3] + [H], 94.2
Si-H: COP(=O)(OC)OC[SiH2] + [H], 92.9
C-O: [CH3] + COP([O])(=O)OC[SiH3], 90.5
C-O: COP([O])(=O)OC + [CH2][SiH3], 84.7
C-Si: [CH2]OP(=O)(OC)OC + [SiH3], 82.0

### OCc1csc(C(F)(F)F)n1

C-H: OCc1[c]sc(C(F)(F)F)n1 + [H], 119.3
C-F: OCc1csc([C](F)F)n1 + [F], 116.5
C-C: OCc1cs[c]n1 + F[C](F)F, 105.5
O-H: [O]Cc1csc(C(F)(F)F)n1 + [H], 105.4
C-C: [CH2]O + FC(F)(F)c1n[c]cs1, 103.6
C-O: [OH] + [CH2]c1csc(C(F)(F)F)n1, 82.9
C-H: O[CH]c1csc(C(F)(F)F)n1 + [H], 82.8

### CC(C)(C)C=CC(O)C(F)F

C-F: CC(C)(C)C=CC(O)[CH]F + [F], 121.8
C-H: CC(C)(C)C=[C]C(O)C(F)F + [H], 110.8
O-H: CC(C)(C)C=CC([O])C(F)F + [H], 108.8
C-H: CC(C)(C)[C]=CC(O)C(F)F + [H], 108.8
C-H: CC(C)(C)C=CC(O)[C](F)F + [H], 103.5
C-H: [CH2]C(C)(C)C=CC(O)C(F)F + [H], 102.4
C-C: C[C](C)C + [CH]=CC(O)C(F)F, 99.4
C-C: [CH]=CC(C)(C)C + O[CH]C(F)F, 98.8
C-H: CC(C)(C)C=C[C](O)C(F)F + [H], 83.4
C-O: CC(C)(C)C=C[CH]C(F)F + [OH], 83.3
C-C: CC(C)(C)C=C[CH]O + F[CH]F, 77.3
C-C: [CH3] + C[C](C)C=CC(O)C(F)F, 73.7

### CC(C)(C)C1=CCCS1(=O)=O

C-H: CC(C)(C)C1=[C]CCS1(=O)=O + [H], 111.1
C-C: C[C](C)C + O=S1(=O)[C]=CCC1, 106.5
C-H: [CH2]C(C)(C)C1=CCCS1(=O)=O + [H], 103.0
C-H: CC(C)(C)C1=CC[CH]S1(=O)=O + [H], 99.7
C-H: CC(C)(C)C1=C[CH]CS1(=O)=O + [H], 85.8
C-C: [CH3] + C[C](C)C1=CCCS1(=O)=O, 74.7

### C#Cc1cccnc1C(=O)OC

C-C: [C]#C + COC(=O)c1[c]cccn1, 137.5
C-H: [C]#Cc1cccnc1C(=O)OC + [H], 132.1
C-H: C#Cc1[c]ccnc1C(=O)OC + [H], 113.7
C-H: C#Cc1c[c]cnc1C(=O)OC + [H], 113.5
C-H: C#Cc1cc[c]nc1C(=O)OC + [H], 107.9
C-H: C#Cc1cccnc1C(=O)O[CH2] + [H], 99.2
C-O: C#Cc1cccnc1[C]=O + C[O], 98.8
C-C: C#Cc1[c]nccc1 + CO[C]=O, 97.2
C-O: C#Cc1cccnc1C([O])=O + [CH3], 86.1

### N#CCCCCCCl

C-C: [C]#N + [CH2]CCCCCl, 121.4
C-H: N#CC[CH]CCCCl + [H], 100.0
C-H: N#CCC[CH]CCCl + [H], 99.7
C-H: N#CCCC[CH]CCl + [H], 98.3
C-H: N#CCCCC[CH]Cl + [H], 97.7
C-H: N#C[CH]CCCCCl + [H], 92.9
C-C: [CH2]CC#N + [CH2]CCCl, 90.9
C-C: [CH2]CCC#N + [CH2]CCl, 89.4
C-C: [CH2]CCCC#N + [CH2]Cl, 88.4
C-Cl: [CH2]CCCCC#N + [Cl], 85.1
C-C: [CH2]C#N + [CH2]CCCCl, 83.3

### CCSCc1ccc([N+](=O)[O-])cc1

C-H: CCSCc1c[c]c([N+](=O)[O-])cc1 + [H], 115.4
C-H: CCSCc1[c]cc([N+](=O)[O-])cc1 + [H], 113.4
C-H: [CH2]CSCc1ccc([N+](=O)[O-])cc1 + [H], 100.4
C-C: [CH2]SCC + O=[N+]([O-])c1cc[c]cc1, 96.8
C-H: C[CH]SCc1ccc([N+](=O)[O-])cc1 + [H], 93.7
C-C: [CH3] + [CH2]SCc1ccc([N+](=O)[O-])cc1, 83.4
C-H: CCS[CH]c1ccc([N+](=O)[O-])cc1 + [H], 82.0
C-S: [CH2]C + O=[N+]([O-])c1ccc(C[S])cc1, 75.2
C-N: CCSCc1cc[c]cc1 + O=[N+][O-], 74.0
C-S: CC[S] + [CH2]c1ccc([N+](=O)[O-])cc1, 61.6